Computed isomers (gas phase, 298.15 K)

**C12H15BN6O4 (±1.4 kJ/mol)**

isomer,relative enthalpy (kJ/mol)
CN(c1ccncn1)c1nccnc1B(O)O[C@@H](/C=N\O)CO,14
CN(c1ccncn1)c1nccnc1B(O)O[C@@H](/C=N/O)CO,0

**C15H21NO2 (±3 kJ/mol)**

isomer,relative enthalpy (kJ/mol)
O=C(Cc1ccco1)[C@@H]1CC[C@H]2CCNC[C@@H]2C1,78
O[C@@H](c1ccccc1)[C@@H]1CNC[C@@H]2CCCO[C@H]21,56
COC(=O)[C@@H]1CCC[C@H]1Cc1ccccc1CN,0

**C14H18O3 (±1.1 kJ/mol)**

isomer,relative enthalpy (kJ/mol)
CC(=O)c1cccc2c1CC[C@@H]([C@H](O)CO)C2,1
CC(=O)c1cccc2c1CC[C@@H]([C@@H](O)CO)C2,0

**C12H12ClF3 (±1.1 kJ/mol)**

isomer,relative enthalpy (kJ/mol)
FC(F)(F)c1ccc([C@@H]2CC[C@@H]2CCl)cc1,6
FC(F)(F)c1ccc([C@@H]2CC[C@H]2CCl)cc1,0

**C5H5F3O4 (±0.9 kJ/mol)**

isomer,relative enthalpy (kJ/mol)
O=C1OC[C@@H](O)[C@@H]1OC(F)(F)F,0
O=C1OC[C@@H](O)[C@H]1OC(F)(F)F,0

**C11H16O (±2 kJ/mol)**

isomer,relative enthalpy (kJ/mol)
CCCOCCc1ccccc1,31
C[C@@H](CO)CCc1ccccc1,0

**C8H11F3O2 (±1 kJ/mol)**

isomer,relative enthalpy (kJ/mol)
O=C(O)[C@@H]1CCCC[C@@H]1C(F)(F)F,7
O=C(O)[C@@H]1CCCC[C@H]1C(F)(F)F,0

**C12H13ClO (±1 kJ/mol)**

isomer,relative enthalpy (kJ/mol)
C=C(C)/C=C\[C@@H](O)c1ccc(Cl)cc1,20
C=C(C)/C=C/[C@@H](O)c1ccc(Cl)cc1,0